# Bond dissociation enthalpy by substituent (calculated, gas phase, 298.15 K, ±0.6 kcal/mol)

substituent: molecule | product | bond dissociation enthalpy (kcal/mol)
dihydroxyboryl: CS(=O)(=O)Cc1cccc(B(O)O)c1 | CS(=O)(=O)Cc1[c]ccc(B(O)O)c1 + [H] | 112.6
H: CS(=O)(=O)Cc1ccccc1 | CS(=O)(=O)Cc1[c]cccc1 + [H] | 112.8
acetyl: CC(=O)c1cccc(CS(C)(=O)=O)c1 | CC(=O)c1cc[c]c(CS(C)(=O)=O)c1 + [H] | 113.0
oxiranyl: CS(=O)(=O)Cc1cccc(C2CO2)c1 | CS(=O)(=O)Cc1[c]ccc(C2CO2)c1 + [H] | 113.3
azidocarbonyl: CS(=O)(=O)Cc1cccc(C(=O)N=[N+]=[N-])c1 | CS(=O)(=O)Cc1[c]ccc(C(=O)N=[N+]=[N-])c1 + [H] | 113.5
diazomethyl: CS(=O)(=O)Cc1cccc(C=[N+]=[N-])c1 | CS(=O)(=O)Cc1[c]ccc(C=[N+]=[N-])c1 + [H] | 113.5
methylthio: CSc1cccc(CS(C)(=O)=O)c1 | CSc1cc[c]c(CS(C)(=O)=O)c1 + [H] | 113.6
sulfooxy: CS(=O)(=O)Cc1cccc(OS(=O)(=O)O)c1 | CS(=O)(=O)Cc1[c]ccc(OS(=O)(=O)O)c1 + [H] | 113.7
fluoro: CS(=O)(=O)Cc1cccc(F)c1 | CS(=O)(=O)Cc1[c]ccc(F)c1 + [H] | 113.8
hydroperoxy: CS(=O)(=O)Cc1cccc(OO)c1 | CS(=O)(=O)Cc1[c]ccc(OO)c1 + [H] | 113.9

silyl: C=CCCC([SiH3])C(=O)O | C=CCCC([SiH3])[C]=O + [OH] | 108.8
4-chlorophenyl: C=CCCC(C(=O)O)c1ccc(Cl)cc1 | C=CCCC([C]=O)c1ccc(Cl)cc1 + [OH] | 109.4
4-(trifluoromethyl)phenyl: C=CCCC(C(=O)O)c1ccc(C(F)(F)F)cc1 | C=CCCC([C]=O)c1ccc(C(F)(F)F)cc1 + [OH] | 109.5
H: C=CCCCC(=O)O | C=CCCC[C]=O + [OH] | 109.5
4-nitrophenyl: C=CCCC(C(=O)O)c1ccc([N+](=O)[O-])cc1 | C=CCCC([C]=O)c1ccc([N+](=O)[O-])cc1 + [OH] | 109.6
carboxymethyl: C=CCCC(CC(=O)O)C(=O)O | C=CCCC([C]=O)CC(=O)O + [OH] | 109.7

acetoxy: COc1cccc(CCOC(C)=O)c1 | COc1cc[c]c(CCOC(C)=O)c1 + [H] | 113.3
formyl: COc1cccc(CCC=O)c1 | COc1cc[c]c(CCC=O)c1 + [H] | 113.3
benzyl: COc1cccc(CCCc2ccccc2)c1 | COc1cc[c]c(CCCc2ccccc2)c1 + [H] | 113.3
methoxycarbonyl: COC(=O)CCc1cccc(OC)c1 | COC(=O)CCc1[c]ccc(OC)c1 + [H] | 113.3
carbamoyl: COc1cccc(CCC(N)=O)c1 | COc1cc[c]c(CCC(N)=O)c1 + [H] | 113.4
aminomethyl: COc1cccc(CCCN)c1 | COc1cc[c]c(CCCN)c1 + [H] | 113.4
hydroxymethyl: COc1cccc(CCCO)c1 | COc1cc[c]c(CCCO)c1 + [H] | 113.4
isopropyl: COc1cccc(CCC(C)C)c1 | COc1cc[c]c(CCC(C)C)c1 + [H] | 113.4
phenyl: COc1cccc(CCc2ccccc2)c1 | COc1cc[c]c(CCc2ccccc2)c1 + [H] | 113.4
methoxy: COCCc1cccc(OC)c1 | COCCc1[c]ccc(OC)c1 + [H] | 113.4
ethyl: CCCCc1cccc(OC)c1 | CCCCc1[c]ccc(OC)c1 + [H] | 113.5
amino: COc1cccc(CCN)c1 | COc1cc[c]c(CCN)c1 + [H] | 113.5
methylthio: COc1cccc(CCSC)c1 | COc1cc[c]c(CCSC)c1 + [H] | 113.5
mercapto: COc1cccc(CCS)c1 | COc1cc[c]c(CCS)c1 + [H] | 113.5
H: CCc1cccc(OC)c1 | CCc1[c]ccc(OC)c1 + [H] | 113.5
methyl: CCCc1cccc(OC)c1 | CCCc1[c]ccc(OC)c1 + [H] | 113.5
cyano: COc1cccc(CCC#N)c1 | COc1cc[c]c(CCC#N)c1 + [H] | 113.5
dimethylamino: COc1cccc(CCN(C)C)c1 | COc1cc[c]c(CCN(C)C)c1 + [H] | 113.6
ethynyl: C#CCCc1cccc(OC)c1 | C#CCCc1[c]ccc(OC)c1 + [H] | 113.6
bromo: COc1cccc(CCBr)c1 | COc1cc[c]c(CCBr)c1 + [H] | 113.7